Conformers (calculated, gas phase, atoms numbered as in the SMILES, hydrogens last, ±0.4 kJ/mol)

CS(=O)(=O)[C@H](CF)N=O:

conformer,shape,energy above the lowest (kJ/mol)
1,C1-S2-C5-C6 70°; S2-C5-C6-F7 -65°; S2-C5-N8-O9 -137°,0.0
2,C1-S2-C5-C6 173°; S2-C5-C6-F7 170°; S2-C5-N8-O9 -111°,1.1
3,C1-S2-C5-C6 65°; S2-C5-C6-F7 -69°; S2-C5-N8-O9 19°,1.6
4,C1-S2-C5-C6 75°; S2-C5-C6-F7 168°; S2-C5-N8-O9 113°,6.9
5,C1-S2-C5-C6 -64°; S2-C5-C6-F7 76°; S2-C5-N8-O9 111°,9.9

15
CS(=O)(=O)[C@H](CF)N=O conformer 1, 0.0 kJ/mol
C -1.3097 0.8443 1.1207
S -0.6027 1.0111 -0.4821
O -0.0266 2.3169 -0.5861
O -1.5328 0.5384 -1.4634
C 0.7888 -0.1293 -0.5212
C 0.4002 -1.5912 -0.5219
F -0.2325 -1.9288 0.6596
N 1.6933 0.1720 0.6380
O 2.8537 0.1511 0.3216
H -2.0663 1.6243 1.1734
H -1.7509 -0.1412 1.2180
H -0.5322 1.0122 1.8604
H 1.3029 0.1086 -1.4554
H -0.2812 -1.7836 -1.3479
H 1.2958 -2.2047 -0.6138

15
CS(=O)(=O)[C@H](CF)N=O conformer 2, 1.1 kJ/mol
C -1.3381 -0.7586 -1.4589
S 0.3142 -0.5730 -0.8783
O 0.7778 -1.8338 -0.3898
O 1.0663 0.1547 -1.8536
C 0.1438 0.5375 0.5333
C 1.4886 0.6260 1.2243
F 1.4122 1.6345 2.1647
N -0.8497 -0.0360 1.4903
O -1.8709 0.6029 1.5292
H -1.2509 -1.3463 -2.3703
H -1.7568 0.2198 -1.6772
H -1.9226 -1.2937 -0.7165
H -0.1990 1.5041 0.1630
H 2.2707 0.8714 0.5092
H 1.7145 -0.3095 1.7305

15
CS(=O)(=O)[C@H](CF)N=O conformer 3, 1.6 kJ/mol
C 0.3262 -0.2889 1.7989
S -0.0186 -1.1852 0.3243
O 1.2094 -1.7601 -0.1448
O -1.1698 -2.0065 0.5355
C -0.4691 -0.0009 -0.9648
C 0.6431 0.9356 -1.3809
F 0.9263 1.8097 -0.3448
N -1.7082 0.8182 -0.7720
O -2.1098 0.8771 0.3585
H -0.5810 0.1971 2.1388
H 1.1220 0.4230 1.6076
H 0.6508 -1.0509 2.5052
H -0.6853 -0.6611 -1.8100
H 1.5402 0.3675 -1.6132
H 0.3238 1.5253 -2.2383

15
CS(=O)(=O)[C@H](CF)N=O conformer 4, 6.9 kJ/mol
C 1.7568 -0.2571 0.5831
S 0.7688 -0.6794 -0.8152
O 0.8519 -2.0889 -1.0194
O 1.0655 0.2391 -1.8723
C -0.9206 -0.3066 -0.2907
C -1.2189 1.1724 -0.2655
F -2.5842 1.3281 -0.1217
N -1.1594 -1.0360 1.0089
O -1.2924 -0.2928 1.9456
H 2.7837 -0.4052 0.2563
H 1.5942 0.7846 0.8464
H 1.5215 -0.9243 1.4070
H -1.5240 -0.8269 -1.0366
H -0.7351 1.6653 0.5756
H -0.9078 1.6279 -1.2015

CN(C)c1cnncc1CNc1ncccn1:

conformer,shape,energy above the lowest (kJ/mol)
1,C1-N2-C4-C5 117°; C8-C9-C10-N11 25°; C9-C10-N11-C12 -90°; C10-N11-C12-N13 -7°,0.0
2,C1-N2-C4-C5 -21°; C8-C9-C10-N11 115°; C9-C10-N11-C12 -70°; C10-N11-C12-N13 -22°,0.4
3,C1-N2-C4-C5 -111°; C8-C9-C10-N11 95°; C9-C10-N11-C12 -85°; C10-N11-C12-N13 -170°,5.4

C=CO[C@H](/C=C/CCO)C(C)=O:

conformer,shape,energy above the lowest (kJ/mol)
1,C1-C2-O3-C4 -2°; C2-O3-C4-C5 -170°; O3-C4-C5-C6 135°; C5-C6-C7-C8 121°; C6-C7-C8-O9 63°,0.0
2,C1-C2-O3-C4 -164°; C2-O3-C4-C5 -167°; O3-C4-C5-C6 -7°; C5-C6-C7-C8 -109°; C6-C7-C8-O9 64°,1.0
3,C1-C2-O3-C4 -3°; C2-O3-C4-C5 -167°; O3-C4-C5-C6 -146°; C5-C6-C7-C8 116°; C6-C7-C8-O9 176°,1.6
4,C1-C2-O3-C4 6°; C2-O3-C4-C5 -82°; O3-C4-C5-C6 -8°; C5-C6-C7-C8 -13°; C6-C7-C8-O9 -67°,3.6
5,C1-C2-O3-C4 6°; C2-O3-C4-C5 -82°; O3-C4-C5-C6 -8°; C5-C6-C7-C8 -125°; C6-C7-C8-O9 -62°,3.6

C=CO[C@H](/C=C\CCO)C(C)=O:

conformer,shape,energy above the lowest (kJ/mol)
1,C1-C2-O3-C4 -2°; C2-O3-C4-C5 -170°; O3-C4-C5-C6 156°; C5-C6-C7-C8 -98°; C6-C7-C8-O9 68°,0.0
2,C1-C2-O3-C4 2°; C2-O3-C4-C5 -76°; O3-C4-C5-C6 149°; C5-C6-C7-C8 103°; C6-C7-C8-O9 59°,2.8
3,C1-C2-O3-C4 -1°; C2-O3-C4-C5 -166°; O3-C4-C5-C6 -51°; C5-C6-C7-C8 109°; C6-C7-C8-O9 -59°,5.1
4,C1-C2-O3-C4 -162°; C2-O3-C4-C5 -169°; O3-C4-C5-C6 160°; C5-C6-C7-C8 112°; C6-C7-C8-O9 62°,6.1
5,C1-C2-O3-C4 4°; C2-O3-C4-C5 -75°; O3-C4-C5-C6 -23°; C5-C6-C7-C8 -131°; C6-C7-C8-O9 67°,7.1

Cc1cc(CO)nc(-c2ccccc2)n1:

conformer,shape,energy above the lowest (kJ/mol)
1,C3-C4-C5-O6 -177°; C4-C5-O6-H22 -4°; N7-C8-C9-C10 176°; hydrogen bond O6-H···N7 1.99 Å,0.0
2,C3-C4-C5-O6 -179°; C4-C5-O6-H22 -1°; N7-C8-C9-C10 0°; hydrogen bond O6-H···N7 1.99 Å,1.7
3,C3-C4-C5-O6 -1°; C4-C5-O6-H22 178°; N7-C8-C9-C10 -180°,7.5

NS(=O)(=O)[C@H]1CC[C@H]2S[C@](Cl)(C(=O)Oc3ccns3)OCC[C@@H]21:

conformer,shape,energy above the lowest (kJ/mol)
1,H24-N1-S2-O3 -7°; N1-S2-C5-C6 67°; S9-C10-C12-O13 -94°; C10-C12-O14-C15 -173°; C12-O14-C15-C16 179°,0.0
2,H24-N1-S2-O3 4°; N1-S2-C5-C6 -55°; S9-C10-C12-O13 -92°; C10-C12-O14-C15 -174°; C12-O14-C15-C16 180°,0.9
3,H24-N1-S2-O3 130°; N1-S2-C5-C6 -55°; S9-C10-C12-O13 -94°; C10-C12-O14-C15 -172°; C12-O14-C15-C16 -1°,12.0
4,H24-N1-S2-O3 -1°; N1-S2-C5-C6 67°; S9-C10-C12-O13 100°; C10-C12-O14-C15 173°; C12-O14-C15-C16 15°,12.4
5,H24-N1-S2-O3 132°; N1-S2-C5-C6 -175°; S9-C10-C12-O13 -97°; C10-C12-O14-C15 -172°; C12-O14-C15-C16 -21°,14.4